Proton affinities (calculated, isolated molecules, 298.15 K, ±2 kJ/mol)

C=CCC1CC(=O)OC1=O:

ion formed	atom	proton affinity (kJ/mol)
C=CCC1CC(=O)OC1=[OH+]	O	805
C=CCC1CC(=[OH+])OC1=O	O	804

NCC1C=CC=C1:

ion formed	atom	proton affinity (kJ/mol)
[NH3+]CC1C=CC=C1	N	933

COC(=O)N1CCN(N(C)C)CC1:

ion formed	atom	proton affinity (kJ/mol)
COC(=O)N1CC[NH+](N(C)C)CC1	N	943
COC(=O)N1CCN([NH+](C)C)CC1	N	941
COC(=[OH+])N1CCN(N(C)C)CC1	O	886
C[OH+]C(=O)N1CCN(N(C)C)CC1	O	773

O=C(O)c1cc(=O)c2ccccc2o1:

ion formed	atom	proton affinity (kJ/mol)
O=c1cc(C(O)=[OH+])oc2ccccc12	O	797
O=C([OH2+])c1cc(=O)c2ccccc2o1	O	706

CSC1CCC(Cl)(NN)S1:

ion formed	atom	proton affinity (kJ/mol)
CSC1CCC(Cl)([NH2+]N)S1	N	913
CSC1CCC(Cl)(N[NH3+])S1	N	900
CSC1CCC(Cl)(NN)[SH+]1	S	846
C[SH+]C1CCC(Cl)(NN)S1	S	840

O=C(O)CC1=NNCC1:

ion formed	atom	proton affinity (kJ/mol)
O=C(O)CC1=[NH+]NCC1	N	927
O=C(O)CC1=N[NH2+]CC1	N	910